# Conformers (calculated, gas phase, atoms numbered as in the SMILES, hydrogens last, ±0.4 kJ/mol)

## CC(=O)[C@H](c1ccccc1)c1ccc(F)cc1

conformer: shape | ΔE (kJ/mol)
1: C1-C2-C4-C5 -81°; C2-C4-C5-C6 -40°; C2-C4-C11-C12 65° | 0.00
2: C1-C2-C4-C5 -73°; C2-C4-C5-C6 140°; C2-C4-C11-C12 -75° | 1.17
3: C1-C2-C4-C5 70°; C2-C4-C5-C6 -160°; C2-C4-C11-C12 -92° | 2.35
4: C1-C2-C4-C5 76°; C2-C4-C5-C6 -173°; C2-C4-C11-C12 -83° | 2.52
5: C1-C2-C4-C5 -104°; C2-C4-C5-C6 -71°; C2-C4-C11-C12 9° | 4.15

## OCCC1CCCCC1 ((2-hydroxyethyl)cyclohexane)

1: H10-O1-C2-C3 -178°; O1-C2-C3-C4 -58°; C2-C3-C4-C5 -61°; C3 on C4 equatorial | 0.00
2: H10-O1-C2-C3 -59°; O1-C2-C3-C4 -57°; C2-C3-C4-C5 -62°; C3 on C4 equatorial | 0.64
3: H10-O1-C2-C3 179°; O1-C2-C3-C4 175°; C2-C3-C4-C5 -173°; C3 on C4 equatorial | 2.15
4: H10-O1-C2-C3 -60°; O1-C2-C3-C4 -173°; C2-C3-C4-C5 173°; C3 on C4 equatorial | 2.47
5: H10-O1-C2-C3 -177°; O1-C2-C3-C4 -79°; C2-C3-C4-C5 -174°; C3 on C4 equatorial | 5.32

## CC(=O)C[C@H]1COC(=O)[C@H]1C(N)=O

1: C1-C2-C4-C5 179°; C2-C4-C5-C6 70°; C8-C10-C11-N12 -22°; C10-C11-N12-H23 5°; hydrogen bond N12-H···O9 1.97 Å | 0.00
2: C1-C2-C4-C5 160°; C2-C4-C5-C6 -172°; C8-C10-C11-N12 -47°; C10-C11-N12-H23 11°; hydrogen bond N12-H···O9 2.14 Å | 4.56
3: C1-C2-C4-C5 -167°; C2-C4-C5-C6 -71°; C8-C10-C11-N12 -29°; C10-C11-N12-H23 13°; hydrogen bond N12-H···O9 1.95 Å | 4.63

## CN[C@H]1NCC[C@H](O[C@H](c2ccoc2C(C)=O)[N+](=O)[O-])[C@H]1C(=O)O

1: C1-N2-C3-N4 172°; C6-C7-O8-C9 139°; C7-O8-C9-C10 38°; O8-C9-C10-C11 -98°; O13-C14-C15-C16 -4°; N2 on C3 equatorial; O8 on C7 axial; C22 on C21 axial; hydrogen bond O24-H···N4 1.76 Å | 0.00
2: C1-N2-C3-N4 175°; C6-C7-O8-C9 87°; C7-O8-C9-C10 -163°; O8-C9-C10-C11 -77°; O13-C14-C15-C16 -4°; N2 on C3 equatorial; O8 on C7 axial; C22 on C21 axial | 10.02
3: C1-N2-C3-N4 58°; C6-C7-O8-C9 138°; C7-O8-C9-C10 -137°; O8-C9-C10-C11 -97°; O13-C14-C15-C16 -3°; N2 on C3 axial; O8 on C7 equatorial; C22 on C21 equatorial | 19.23
4: C1-N2-C3-N4 61°; C6-C7-O8-C9 95°; C7-O8-C9-C10 -167°; O8-C9-C10-C11 -39°; O13-C14-C15-C16 -179°; N2 on C3 equatorial; O8 on C7 axial; C22 on C21 axial; hydrogen bond O24-H···N2 1.75 Å | 25.26
5: C1-N2-C3-N4 148°; C6-C7-O8-C9 86°; C7-O8-C9-C10 -151°; O8-C9-C10-C11 -67°; O13-C14-C15-C16 -4°; N2 on C3 axial; O8 on C7 equatorial; C22 on C21 equatorial | 26.20